**Computed heats of reaction (gas phase, 298.15 K, ±3 kJ/mol)**

reaction	reaction enthalpy (kJ/mol)
CC1CC(=O)N(N(C)C)C1 + ClCl → CN(C)N1CC(C)(Cl)CC1=O + Cl	-132
CC1CC(=O)N(N(C)C)C1 + ClCl → CC1CC(=O)N(N(C)CCl)C1 + Cl	-131